# Bonds broken and formed (computed, gas phase, 298.15 K, bond dissociation enthalpies in kJ/mol, machine-learned potential, ±2 kJ/mol)

NCCC(=O)NCC(N)=O + N -> NNCC(N)=O + NCCC=O: ΔH 216.7 kJ/mol
  broken: N-C in NCCC(=O)NCC(N)=O 412.1, N-H in N 448.6
  formed: N-N in NNCC(N)=O 268.9, C-H in NCCC=O 375.1

NCCC(=O)NCC=O + [H][H] -> CNC(=O)CCN + C=O: ΔH -1.9 kJ/mol
  broken: C-C in NCCC(=O)NCC=O 319.8, H-H in [H][H] 435.4
  formed: C-H in CNC(=O)CCN 388.6, C-H in C=O 368.5

NCCC(=O)NCCO + N -> NNCCO + NCCC=O: ΔH 212.5 kJ/mol
  broken: N-C in NCCC(=O)NCCO 408.0, N-H in N 448.6
  formed: N-N in NNCCO 269.0, C-H in NCCC=O 375.1